Interaction energies of C#C and [SiH4], C···Si, calculated (isolated molecules, molecules kept rigid in the shapes that they have in contact, zero with the same shapes far apart, ±0.1 kcal/mol)

{"distance_angstrom": 3.31, "interaction_energy_kcal_per_mol": -0.5}
{"distance_angstrom": 3.51, "interaction_energy_kcal_per_mol": -1.1}
{"distance_angstrom": 3.71, "interaction_energy_kcal_per_mol": -1.2}
{"distance_angstrom": 3.91, "interaction_energy_kcal_per_mol": -1.1}
{"distance_angstrom": 4.11, "interaction_energy_kcal_per_mol": -1.0}
{"distance_angstrom": 4.41, "interaction_energy_kcal_per_mol": -0.7}
{"distance_angstrom": 4.71, "interaction_energy_kcal_per_mol": -0.5}
{"distance_angstrom": 5.21, "interaction_energy_kcal_per_mol": -0.3}
{"distance_angstrom": 5.71, "interaction_energy_kcal_per_mol": -0.2}
{"distance_angstrom": 6.71, "interaction_energy_kcal_per_mol": -0.1}
{"distance_angstrom": 7.71, "interaction_energy_kcal_per_mol": 0.0}
{"distance_angstrom": 9.71, "interaction_energy_kcal_per_mol": 0.0}